## Bond dissociation enthalpies, computed (isolated molecules, 298.15 K, from a machine-learned potential, ±0.5 kcal/mol)

### CS(=O)(=O)c1cc[nH]c1

bond	radicals formed	bond dissociation enthalpy (kcal/mol)
C-H	CS(=O)(=O)c1[c][nH]cc1 + hydrogen atom ([H])	122.1
C-H	CS(=O)(=O)c1[c]c[nH]c1 + hydrogen atom ([H])	121.1
C-H	CS(=O)(=O)c1c[c][nH]c1 + hydrogen atom ([H])	120.3
C-H	[CH2]S(=O)(=O)c1cc[nH]c1 + hydrogen atom ([H])	104.1
N-H	CS(=O)(=O)C1=C[N]C=C1 + hydrogen atom ([H])	99.0
C-S	C[S](=O)=O + [c]1cc[nH]c1	91.0
C-S	methyl radical ([CH3]) + O=[S](=O)c1cc[nH]c1	72.1

### CC(C)OC(=O)CCN

bond	radicals formed	bond dissociation enthalpy (kcal/mol)
C-H	[CH2]C(C)OC(=O)CCN + hydrogen atom ([H])	102.9
C-O	CC(C)[O] + NCC[C]=O	102.0
N-H	CC(C)OC(=O)CC[NH] + hydrogen atom ([H])	101.0
C-H	C[C](C)OC(=O)CCN + hydrogen atom ([H])	99.3
C-H	CC(C)OC(=O)[CH]CN + hydrogen atom ([H])	95.5
C-C	CC(C)O[C]=O + [CH2]CN	94.6
C-H	CC(C)OC(=O)C[CH]N + hydrogen atom ([H])	92.1
C-O	isopropyl radical (C[CH]C) + NCCC([O])=O	91.5
C-C	methyl radical ([CH3]) + C[CH]OC(=O)CCN	89.7
C-N	[CH2]CC(=O)OC(C)C + amino radical ([NH2])	87.0
C-C	[CH2]C(=O)OC(C)C + [CH2]N	80.3

### CCc1cccc(C=CC[N+](=O)[O-])c1

bond	radicals formed	bond dissociation enthalpy (kcal/mol)
C-C	CCc1c[c]ccc1 + [CH]=CC[N+](=O)[O-]	117.5
C-H	CCc1cc[c]c(C=CC[N+](=O)[O-])c1 + hydrogen atom ([H])	113.3
C-H	CCc1[c]ccc(C=CC[N+](=O)[O-])c1 + hydrogen atom ([H])	112.9
C-H	CCc1c[c]cc(C=CC[N+](=O)[O-])c1 + hydrogen atom ([H])	112.8
C-H	CCc1[c]c(C=CC[N+](=O)[O-])ccc1 + hydrogen atom ([H])	112.1
C-H	CCc1cccc(C=[C]C[N+](=O)[O-])c1 + hydrogen atom ([H])	111.1
C-H	CCc1cccc([C]=CC[N+](=O)[O-])c1 + hydrogen atom ([H])	104.4
C-C	ethyl radical ([CH2]C) + O=[N+]([O-])CC=Cc1c[c]ccc1	102.6
C-H	[CH2]Cc1cccc(C=CC[N+](=O)[O-])c1 + hydrogen atom ([H])	102.3
C-C	[CH]=Cc1cccc(CC)c1 + [CH2][N+](=O)[O-]	101.1
C-H	C[CH]c1cccc(C=CC[N+](=O)[O-])c1 + hydrogen atom ([H])	87.4
C-H	CCc1cccc(C=C[CH][N+](=O)[O-])c1 + hydrogen atom ([H])	78.8
C-C	methyl radical ([CH3]) + [CH2]c1cccc(C=CC[N+](=O)[O-])c1	77.7
C-N	[CH2]C=Cc1cccc(CC)c1 + O=[N+][O-]	41.8

### CON1CCOC(c2ccccc2)C1

bond	radicals formed	bond dissociation enthalpy (kcal/mol)
C-H	CON1CCOC(c2[c]cccc2)C1 + hydrogen atom ([H])	113.5
C-H	CON1CCOC(c2cc[c]cc2)C1 + hydrogen atom ([H])	112.8
C-H	CON1CCOC(c2c[c]ccc2)C1 + hydrogen atom ([H])	112.5
C-C	CON1C[CH]OCC1 + phenyl radical ([c]1ccccc1)	101.3
C-H	CON1C[CH]OC(c2ccccc2)C1 + hydrogen atom ([H])	97.3
C-H	[CH2]ON1CCOC(c2ccccc2)C1 + hydrogen atom ([H])	96.6
C-H	CON1[CH]C(c2ccccc2)OCC1 + hydrogen atom ([H])	96.6
C-H	CON1[CH]COC(c2ccccc2)C1 + hydrogen atom ([H])	96.2
C-H	CON1CCO[C](c2ccccc2)C1 + hydrogen atom ([H])	86.3
N-O	methoxy radical (C[O]) + c1ccc(C2C[N]CCO2)cc1	54.9
C-O	methyl radical ([CH3]) + [O]N1CCOC(c2ccccc2)C1	54.7

### Sc1nc(C2CC2)cs1

bond	radicals formed	bond dissociation enthalpy (kcal/mol)
C-H	Sc1nc(C2CC2)[c]s1 + hydrogen atom ([H])	118.3
C-C	Sc1n[c]cs1 + [CH]1CC1	115.4
C-H	Sc1nc(C2[CH]C2)cs1 + hydrogen atom ([H])	108.6
C-H	Sc1nc([C]2CC2)cs1 + hydrogen atom ([H])	98.3
C-S	sulfanyl radical ([SH]) + [c]1nc(C2CC2)cs1	84.8
S-H	[S]c1nc(C2CC2)cs1 + hydrogen atom ([H])	76.1

### COCCc1cccc(C)c1

bond	radicals formed	bond dissociation enthalpy (kcal/mol)
C-H	COCCc1[c]ccc(C)c1 + hydrogen atom ([H])	112.9
C-H	COCCc1cc[c]c(C)c1 + hydrogen atom ([H])	112.8
C-H	COCCc1[c]c(C)ccc1 + hydrogen atom ([H])	112.5
C-H	COCCc1c[c]cc(C)c1 + hydrogen atom ([H])	112.4
C-C	[CH2]COC + Cc1c[c]ccc1	103.4
C-C	COCCc1c[c]ccc1 + methyl radical ([CH3])	103.1
C-H	[CH2]OCCc1cccc(C)c1 + hydrogen atom ([H])	96.2
C-H	CO[CH]Cc1cccc(C)c1 + hydrogen atom ([H])	95.3
C-H	[CH2]c1cccc(CCOC)c1 + hydrogen atom ([H])	89.5
C-H	COC[CH]c1cccc(C)c1 + hydrogen atom ([H])	89.1
C-O	methoxy radical (C[O]) + [CH2]Cc1cccc(C)c1	86.5
C-O	methyl radical ([CH3]) + Cc1cccc(CC[O])c1	83.7
C-C	[CH2]OC + [CH2]c1cccc(C)c1	74.7

### CCCC(O)CCc1ccccc1

bond	radicals formed	bond dissociation enthalpy (kcal/mol)
C-H	CCCC(O)CCc1cc[c]cc1 + hydrogen atom ([H])	112.8
C-H	CCCC(O)CCc1[c]cccc1 + hydrogen atom ([H])	112.5
C-H	CCCC(O)CCc1c[c]ccc1 + hydrogen atom ([H])	111.9
O-H	CCCC([O])CCc1ccccc1 + hydrogen atom ([H])	105.4
C-C	[CH2]CC(O)CCC + phenyl radical ([c]1ccccc1)	102.2
C-H	[CH2]CCC(O)CCc1ccccc1 + hydrogen atom ([H])	101.5
C-H	CCCC(O)[CH]Cc1ccccc1 + hydrogen atom ([H])	99.6
C-H	CC[CH]C(O)CCc1ccccc1 + hydrogen atom ([H])	99.1
C-H	C[CH]CC(O)CCc1ccccc1 + hydrogen atom ([H])	97.8
C-O	CCC[CH]CCc1ccccc1 + hydroxyl radical ([OH])	95.7
C-H	CCC[C](O)CCc1ccccc1 + hydrogen atom ([H])	93.7
C-C	methyl radical ([CH3]) + [CH2]CC(O)CCc1ccccc1	89.3
C-C	ethyl radical ([CH2]C) + [CH2]C(O)CCc1ccccc1	88.5
C-C	CCC[CH]O + [CH2]Cc1ccccc1	87.3
C-H	CCCC(O)C[CH]c1ccccc1 + hydrogen atom ([H])	87.2
C-C	[CH2]CC + O[CH]CCc1ccccc1	85.8
C-C	[CH2]C(O)CCC + benzyl radical ([CH2]c1ccccc1)	78.0